# Calculated bond dissociation enthalpy by substituent (isolated molecules, 298.15 K, machine-learned potential, ±0.03 eV)

substituent	molecule	product	bond dissociation enthalpy (eV)
vinyl	C=CCCCCOC	C=C[CH]CCCOC + [H]	3.648
phenyl	COCCCCc1ccccc1	COCCC[CH]c1ccccc1 + [H]	3.745
ethynyl	C#CCCCCOC	C#C[CH]CCCOC + [H]	3.856
formyl	COCCCCC=O	COCCC[CH]C=O + [H]	3.931
amino	COCCCCN	COCCC[CH]N + [H]	3.950
dimethylamino	COCCCCN(C)C	COCCC[CH]N(C)C + [H]	3.978
acetyl	COCCCCC(C)=O	COCCC[CH]C(C)=O + [H]	3.983
acetamido	COCCCCNC(C)=O	COCCC[CH]NC(C)=O + [H]	3.999
methylthio	COCCCCSC	COCCC[CH]SC + [H]	4.018
cyano	COCCCCC#N	COCCC[CH]C#N + [H]	4.021
mercapto	COCCCCS	COCCC[CH]S + [H]	4.054
hydroxy	COCCCCO	COCCC[CH]O + [H]	4.066
carboxy	COCCCCC(=O)O	COCCC[CH]C(=O)O + [H]	4.078
carbamoyl	COCCCCC(N)=O	COCCC[CH]C(N)=O + [H]	4.078
methoxycarbonyl	COCCCCC(=O)OC	COCCC[CH]C(=O)OC + [H]	4.089
methoxy	COCCCCOC	CO[CH]CCCOC + [H]	4.117
nitro	COCCCC[N+](=O)[O-]	COCCC[CH][N+](=O)[O-] + [H]	4.125
cyclopropyl	COCCCCC1CC1	COCCC[CH]C1CC1 + [H]	4.205
hydroxymethyl	COCCCCCO	COCCC[CH]CO + [H]	4.217
chloro	COCCCCCl	COCCC[CH]Cl + [H]	4.226
acetoxy	COCCCCOC(C)=O	COCCC[CH]OC(C)=O + [H]	4.258
aminomethyl	COCCCCCN	COCCC[CH]CN + [H]	4.278
bromo	COCCCCBr	COCCC[CH]Br + [H]	4.279
ethyl	CCCCCCOC	CC[CH]CCCOC + [H]	4.285
methyl	CCCCCOC	C[CH]CCCOC + [H]	4.286
isopropyl	COCCCCC(C)C	COCCC[CH]C(C)C + [H]	4.292
tert-butyl	COCCCCC(C)(C)C	COCCC[CH]C(C)(C)C + [H]	4.301
benzyl	COCCCCCc1ccccc1	COCCC[CH]Cc1ccccc1 + [H]	4.302
methylsulfonyl	COCCCCS(C)(=O)=O	COCCC[CH]S(C)(=O)=O + [H]	4.314
fluoro	COCCCCF	COCCC[CH]F + [H]	4.317
H	CCCCOC	[CH2]CCCOC + [H]	4.394
trifluoromethyl	COCCCCC(F)(F)F	COCCC[CH]C(F)(F)F + [H]	4.419

substituent	molecule	product	bond dissociation enthalpy (eV)
dimethylamino	CN(C)C(NC(=O)c1ccccc1)[N+](=O)[O-]	CN(C)C(NC(=O)c1[c]cccc1)[N+](=O)[O-] + [H]	4.811
isopropyl	CC(C)C(NC(=O)c1ccccc1)[N+](=O)[O-]	CC(C)C(NC(=O)c1[c]cccc1)[N+](=O)[O-] + [H]	4.813
tert-butyl	CC(C)(C)C(NC(=O)c1ccccc1)[N+](=O)[O-]	CC(C)(C)C(NC(=O)c1[c]cccc1)[N+](=O)[O-] + [H]	4.814
H	O=C(NC[N+](=O)[O-])c1ccccc1	O=C(NC[N+](=O)[O-])c1[c]cccc1 + [H]	4.814
vinyl	C=CC(NC(=O)c1ccccc1)[N+](=O)[O-]	C=CC(NC(=O)c1[c]cccc1)[N+](=O)[O-] + [H]	4.816
methyl	CC(NC(=O)c1ccccc1)[N+](=O)[O-]	CC(NC(=O)c1[c]cccc1)[N+](=O)[O-] + [H]	4.817
ethyl	CCC(NC(=O)c1ccccc1)[N+](=O)[O-]	CCC(NC(=O)c1[c]cccc1)[N+](=O)[O-] + [H]	4.817
hydroxy	O=C(NC(O)[N+](=O)[O-])c1ccccc1	O=C(NC(O)[N+](=O)[O-])c1[c]cccc1 + [H]	4.818
cyclopropyl	O=C(NC(C1CC1)[N+](=O)[O-])c1ccccc1	O=C(NC(C1CC1)[N+](=O)[O-])c1[c]cccc1 + [H]	4.820
fluoro	O=C(NC(F)[N+](=O)[O-])c1ccccc1	O=C(NC(F)[N+](=O)[O-])c1[c]cccc1 + [H]	4.821
amino	NC(NC(=O)c1ccccc1)[N+](=O)[O-]	NC(NC(=O)c1[c]cccc1)[N+](=O)[O-] + [H]	4.821
chloro	O=C(NC(Cl)[N+](=O)[O-])c1ccccc1	O=C(NC(Cl)[N+](=O)[O-])c1[c]cccc1 + [H]	4.823
acetamido	CC(=O)NC(NC(=O)c1ccccc1)[N+](=O)[O-]	CC(=O)NC(NC(=O)c1[c]cccc1)[N+](=O)[O-] + [H]	4.824
formyl	O=CC(NC(=O)c1ccccc1)[N+](=O)[O-]	O=CC(NC(=O)c1[c]cccc1)[N+](=O)[O-] + [H]	4.824
bromo	O=C(NC(Br)[N+](=O)[O-])c1ccccc1	O=C(NC(Br)[N+](=O)[O-])c1[c]cccc1 + [H]	4.824
mercapto	O=C(NC(S)[N+](=O)[O-])c1ccccc1	O=C(NC(S)[N+](=O)[O-])c1[c]cccc1 + [H]	4.825
acetoxy	CC(=O)OC(NC(=O)c1ccccc1)[N+](=O)[O-]	CC(=O)OC(NC(=O)c1[c]cccc1)[N+](=O)[O-] + [H]	4.825
ethynyl	C#CC(NC(=O)c1ccccc1)[N+](=O)[O-]	C#CC(NC(=O)c1[c]cccc1)[N+](=O)[O-] + [H]	4.825
cyano	N#CC(NC(=O)c1ccccc1)[N+](=O)[O-]	N#CC(NC(=O)c1[c]cccc1)[N+](=O)[O-] + [H]	4.827
nitro	O=C(NC([N+](=O)[O-])[N+](=O)[O-])c1ccccc1	O=C(NC([N+](=O)[O-])[N+](=O)[O-])c1[c]cccc1 + [H]	4.828
trifluoromethyl	O=C(NC([N+](=O)[O-])C(F)(F)F)c1ccccc1	O=C(NC([N+](=O)[O-])C(F)(F)F)c1[c]cccc1 + [H]	4.830
aminomethyl	NCC(NC(=O)c1ccccc1)[N+](=O)[O-]	NCC(NC(=O)c1[c]cccc1)[N+](=O)[O-] + [H]	4.831
hydroxymethyl	O=C(NC(CO)[N+](=O)[O-])c1ccccc1	O=C(NC(CO)[N+](=O)[O-])c1[c]cccc1 + [H]	4.832
carbamoyl	NC(=O)C(NC(=O)c1ccccc1)[N+](=O)[O-]	NC(=O)C(NC(=O)c1[c]cccc1)[N+](=O)[O-] + [H]	4.832
methoxycarbonyl	COC(=O)C(NC(=O)c1ccccc1)[N+](=O)[O-]	COC(=O)C(NC(=O)c1[c]cccc1)[N+](=O)[O-] + [H]	4.833
acetyl	CC(=O)C(NC(=O)c1ccccc1)[N+](=O)[O-]	CC(=O)C(NC(=O)c1[c]cccc1)[N+](=O)[O-] + [H]	4.834
methoxy	COC(NC(=O)c1ccccc1)[N+](=O)[O-]	COC(NC(=O)c1[c]cccc1)[N+](=O)[O-] + [H]	4.836
methylsulfonyl	CS(=O)(=O)C(NC(=O)c1ccccc1)[N+](=O)[O-]	CS(=O)(=O)C(NC(=O)c1[c]cccc1)[N+](=O)[O-] + [H]	4.842
methylthio	CSC(NC(=O)c1ccccc1)[N+](=O)[O-]	CSC(NC(=O)c1[c]cccc1)[N+](=O)[O-] + [H]	4.851
carboxy	O=C(NC(C(=O)O)[N+](=O)[O-])c1ccccc1	O=C(NC(C(=O)O)[N+](=O)[O-])c1[c]cccc1 + [H]	4.853

substituent	molecule	product	bond dissociation enthalpy (eV)
cyclopropyl	O=C(OCC1CC1)c1cccc(C2CC2)c1	O=[C]OCC1CC1 + [c]1cccc(C2CC2)c1	4.609
bromo	O=C(OCC1CC1)c1cccc(Br)c1	O=[C]OCC1CC1 + Brc1c[c]ccc1	4.637
chloro	O=C(OCC1CC1)c1cccc(Cl)c1	O=[C]OCC1CC1 + Clc1c[c]ccc1	4.640
fluoro	O=C(OCC1CC1)c1cccc(F)c1	O=[C]OCC1CC1 + Fc1c[c]ccc1	4.643
mercapto	O=C(OCC1CC1)c1cccc(S)c1	O=[C]OCC1CC1 + Sc1c[c]ccc1	4.644
ethynyl	C#Cc1cccc(C(=O)OCC2CC2)c1	C#Cc1c[c]ccc1 + O=[C]OCC1CC1	4.648
vinyl	C=Cc1cccc(C(=O)OCC2CC2)c1	C=Cc1c[c]ccc1 + O=[C]OCC1CC1	4.648
H	O=C(OCC1CC1)c1ccccc1	O=[C]OCC1CC1 + [c]1ccccc1	4.648
methyl	Cc1cccc(C(=O)OCC2CC2)c1	Cc1c[c]ccc1 + O=[C]OCC1CC1	4.649
hydroxymethyl	O=C(OCC1CC1)c1cccc(CO)c1	O=[C]OCC1CC1 + OCc1c[c]ccc1	4.649
formyl	O=Cc1cccc(C(=O)OCC2CC2)c1	O=Cc1c[c]ccc1 + O=[C]OCC1CC1	4.651
acetoxy	CC(=O)Oc1cccc(C(=O)OCC2CC2)c1	CC(=O)Oc1c[c]ccc1 + O=[C]OCC1CC1	4.651
amino	Nc1cccc(C(=O)OCC2CC2)c1	Nc1c[c]ccc1 + O=[C]OCC1CC1	4.652
methylsulfonyl	CS(=O)(=O)c1cccc(C(=O)OCC2CC2)c1	CS(=O)(=O)c1c[c]ccc1 + O=[C]OCC1CC1	4.652
ethyl	CCc1cccc(C(=O)OCC2CC2)c1	CCc1c[c]ccc1 + O=[C]OCC1CC1	4.652
isopropyl	CC(C)c1cccc(C(=O)OCC2CC2)c1	CC(C)c1c[c]ccc1 + O=[C]OCC1CC1	4.653
cyano	N#Cc1cccc(C(=O)OCC2CC2)c1	N#Cc1c[c]ccc1 + O=[C]OCC1CC1	4.653
methoxycarbonyl	COC(=O)c1cccc(C(=O)OCC2CC2)c1	COC(=O)c1c[c]ccc1 + O=[C]OCC1CC1	4.654
carboxy	O=C(O)c1cccc(C(=O)OCC2CC2)c1	O=C(O)c1c[c]ccc1 + O=[C]OCC1CC1	4.654
dimethylamino	CN(C)c1cccc(C(=O)OCC2CC2)c1	CN(C)c1c[c]ccc1 + O=[C]OCC1CC1	4.654
methylthio	CSc1cccc(C(=O)OCC2CC2)c1	CSc1c[c]ccc1 + O=[C]OCC1CC1	4.656
nitro	O=C(OCC1CC1)c1cccc([N+](=O)[O-])c1	O=[C]OCC1CC1 + O=[N+]([O-])c1c[c]ccc1	4.656
aminomethyl	NCc1cccc(C(=O)OCC2CC2)c1	NCc1c[c]ccc1 + O=[C]OCC1CC1	4.656
tert-butyl	CC(C)(C)c1cccc(C(=O)OCC2CC2)c1	CC(C)(C)c1c[c]ccc1 + O=[C]OCC1CC1	4.657
trifluoromethyl	O=C(OCC1CC1)c1cccc(C(F)(F)F)c1	O=[C]OCC1CC1 + FC(F)(F)c1c[c]ccc1	4.658
methoxy	COc1cccc(C(=O)OCC2CC2)c1	COc1c[c]ccc1 + O=[C]OCC1CC1	4.658
hydroxy	O=C(OCC1CC1)c1cccc(O)c1	O=[C]OCC1CC1 + Oc1c[c]ccc1	4.659
acetyl	CC(=O)c1cccc(C(=O)OCC2CC2)c1	CC(=O)c1c[c]ccc1 + O=[C]OCC1CC1	4.662
acetamido	CC(=O)Nc1cccc(C(=O)OCC2CC2)c1	CC(=O)Nc1c[c]ccc1 + O=[C]OCC1CC1	4.666
carbamoyl	NC(=O)c1cccc(C(=O)OCC2CC2)c1	NC(=O)c1c[c]ccc1 + O=[C]OCC1CC1	4.673